# Reaction enthalpies from bond strengths (calculated, gas phase, 298.15 K, bond dissociation enthalpies in kcal/mol, machine-learned potential, ±0.7 kcal/mol)

CC(C)(C)c1ccc2cc(S(C)(=O)=O)oc2c1 + ClCl → Cl + CC(C)(C)c1ccc2cc(S(=O)(=O)CCl)oc2c1; broken H-C in CC(C)(C)c1ccc2cc(S(C)(=O)=O)oc2c1 104.1, Cl-Cl in ClCl 57.8; formed H-Cl in Cl 103.0, C-Cl in CC(C)(C)c1ccc2cc(S(=O)(=O)CCl)oc2c1 81.7; ΔH 161.9 - 184.7 = -22.8 kcal/mol